Bonds broken and formed (computed, gas phase, 298.15 K, bond dissociation enthalpies in kcal/mol, ±0.6 kcal/mol)

COC(=O)c1cc2ccc(S)cc2o1 + O → COC(=O)O + Sc1ccc2ccoc2c1; broken C-C in COC(=O)c1cc2ccc(S)cc2o1 113.2, O-H in O 118.6; formed C-O in COC(=O)O 111.9, C-H in Sc1ccc2ccoc2c1 119.7; ΔH 231.8 - 231.6 = 0.2 kcal/mol

COC(=O)c1cc2ccc(SC)cc2o1 + C → CSc1ccc2cc(C)oc2c1 + COC=O; broken C-C in COC(=O)c1cc2ccc(SC)cc2o1 113.4, C-H in C 104.7; formed C-C in CSc1ccc2cc(C)oc2c1 112.9, C-H in COC=O 99.4; ΔH 218.1 - 212.3 = 5.8 kcal/mol

COC(=O)c1ccc2cc(C)oc2c1 + N → CN + COC(=O)c1ccc2ccoc2c1; broken C-C in COC(=O)c1ccc2cc(C)oc2c1 113.7, N-H in N 107.2; formed C-N in CN 84.2, C-H in COC(=O)c1ccc2ccoc2c1 119.5; ΔH 220.9 - 203.7 = 17.2 kcal/mol